## Calculated reaction energies (isolated molecules, 298.15 K, machine-learned potential, ±0.8 kcal/mol)

reaction: heat of reaction (kcal/mol), ΔG (kcal/mol)
- C#Cc1cccnc1S(C)(=O)=O + ClCl -> C#Cc1c(Cl)ccnc1S(C)(=O)=O + Cl: -27.5, -27.0
- C#Cc1cccnc1S(C)(=O)=O + [H][H] -> C=Cc1cccnc1S(C)(=O)=O: -43.2, -34.2
- C#Cc1cccnc1S(C)(=O)=O + O[N+](=O)[O-] -> C#Cc1ccc([N+](=O)[O-])nc1S(C)(=O)=O + O: -26.9, -25.6
- C#Cc1cccnc1S(C)(=O)=O + ClCl -> C#Cc1ccc(Cl)nc1S(C)(=O)=O + Cl: -29.7, -29.2
- C#Cc1cccnc1S(C)(=O)=O + ClCl -> C#Cc1cccnc1S(=O)(=O)CCl + Cl: -22.1, -21.4
- C#Cc1cccnc1S(C)(=O)=O + O[N+](=O)[O-] -> C#Cc1cc([N+](=O)[O-])cnc1S(C)(=O)=O + O: -25.7, -24.4
- C#Cc1cccnc1S(C)(=O)=O + C -> C#C + Cc1cccnc1S(C)(=O)=O: 3.5, 3.3